Conformers, computed (gas phase, atoms numbered as in the SMILES, hydrogens last, machine-learned potential, ±0.4 kJ/mol)

COc1ccc(C[C@H]([SiH3])Br)cc1

conformer	shape	relative energy (kJ/mol)
1	C1-O2-C3-C4 179°; C5-C6-C7-C8 -74°; C6-C7-C8-Si9 -63°	0.0
2	C1-O2-C3-C4 0°; C5-C6-C7-C8 -99°; C6-C7-C8-Si9 -175°	1.9
3	C1-O2-C3-C4 -180°; C5-C6-C7-C8 -90°; C6-C7-C8-Si9 49°	2.4
4	C1-O2-C3-C4 180°; C5-C6-C7-C8 -98°; C6-C7-C8-Si9 -175°	2.5
5	C1-O2-C3-C4 180°; C5-C6-C7-C8 88°; C6-C7-C8-Si9 49°	2.6

C=CCC(=O)/C=C/CS(C)(=O)=O

conformer	shape	relative energy (kJ/mol)
1	C1-C2-C3-C4 -113°; C2-C3-C4-O5 -95°; C3-C4-C6-C7 9°; C6-C7-C8-S9 119°; C7-C8-S9-C10 -63°	0.0
2	C1-C2-C3-C4 -124°; C2-C3-C4-O5 -96°; C3-C4-C6-C7 -1°; C6-C7-C8-S9 -118°; C7-C8-S9-C10 68°	2.5
3	C1-C2-C3-C4 16°; C2-C3-C4-O5 -101°; C3-C4-C6-C7 1°; C6-C7-C8-S9 120°; C7-C8-S9-C10 -61°	4.4
4	C1-C2-C3-C4 -115°; C2-C3-C4-O5 -110°; C3-C4-C6-C7 180°; C6-C7-C8-S9 -118°; C7-C8-S9-C10 63°	5.1
5	C1-C2-C3-C4 10°; C2-C3-C4-O5 -101°; C3-C4-C6-C7 -3°; C6-C7-C8-S9 -118°; C7-C8-S9-C10 68°	5.8

CCO[C@H]1COC[C@](C)(/N=C\c2nc(N)n[nH]2)[C@H](SC(C)=O)C1

conformer	shape	relative energy (kJ/mol)
1	C1-C2-O3-C4 -81°; C2-O3-C4-C5 151°; C7-C8-N10-C11 148°; N10-C11-C12-N13 -113°; N13-C14-N15-H38 28°; hydrogen bond N17-H···O22 1.91 Å	0.0
2	C1-C2-O3-C4 68°; C2-O3-C4-C5 126°; C7-C8-N10-C11 44°; N10-C11-C12-N13 120°; N13-C14-N15-H38 -158°; hydrogen bond N17-H···O6 1.96 Å	0.0
3	C1-C2-O3-C4 -60°; C2-O3-C4-C5 175°; C7-C8-N10-C11 48°; N10-C11-C12-N13 16°; N13-C14-N15-H38 -159°	18.2
4	C1-C2-O3-C4 83°; C2-O3-C4-C5 86°; C7-C8-N10-C11 38°; N10-C11-C12-N13 -148°; N13-C14-N15-H38 27°	23.6
5	C1-C2-O3-C4 -176°; C2-O3-C4-C5 89°; C7-C8-N10-C11 41°; N10-C11-C12-N13 -152°; N13-C14-N15-H38 159°	26.0

CN[C@]12SCC[C@@H]1[C@H](NCc1csc3c1CCS3)NCS2

conformer	shape	relative energy (kJ/mol)
1	C1-N2-C3-S4 -62°; C7-C8-N9-C10 179°; C8-N9-C10-C11 86°; N9-C10-C11-C12 69°; N2 on C3 axial; S4 on C3 equatorial; C6 on C7 equatorial; N9 on C8 axial; hydrogen bond N9-H···N2 2.11 Å	0.0
2	C1-N2-C3-S4 -62°; C7-C8-N9-C10 -180°; C8-N9-C10-C11 87°; N9-C10-C11-C12 66°; N2 on C3 axial; S4 on C3 equatorial; C6 on C7 equatorial; N9 on C8 axial; hydrogen bond N9-H···N2 2.11 Å	0.1
3	C1-N2-C3-S4 -54°; C7-C8-N9-C10 164°; C8-N9-C10-C11 61°; N9-C10-C11-C12 -117°; hydrogen bond N2-H···N19 2.16 Å	17.5
4	C1-N2-C3-S4 40°; C7-C8-N9-C10 170°; C8-N9-C10-C11 -179°; N9-C10-C11-C12 23°	24.5
5	C1-N2-C3-S4 40°; C7-C8-N9-C10 167°; C8-N9-C10-C11 75°; N9-C10-C11-C12 -122°	26.9

C=CC[N@]1C[C@H]1c1ccc(Cl)cc1

conformer	shape	relative energy (kJ/mol)
1	C1-C2-C3-N4 0°; C2-C3-N4-C5 153°; C5-C6-C7-C8 51°	0.0
2	C1-C2-C3-N4 -123°; C2-C3-N4-C5 153°; C5-C6-C7-C8 -127°	1.7
3	C1-C2-C3-N4 121°; C2-C3-N4-C5 -86°; C5-C6-C7-C8 -126°	2.1
4	C1-C2-C3-N4 -2°; C2-C3-N4-C5 -87°; C5-C6-C7-C8 -126°	2.4

C=CC[N@]1C[C@@H]1c1ccc(Cl)cc1

conformer	shape	relative energy (kJ/mol)
1	C1-C2-C3-N4 -127°; C2-C3-N4-C5 162°; C5-C6-C7-C8 -162°	0.0
2	C1-C2-C3-N4 4°; C2-C3-N4-C5 163°; C5-C6-C7-C8 -156°	0.2
3	C1-C2-C3-N4 124°; C2-C3-N4-C5 -88°; C5-C6-C7-C8 -153°	1.1
4	C1-C2-C3-N4 -1°; C2-C3-N4-C5 -88°; C5-C6-C7-C8 -150°	1.6
5	C1-C2-C3-N4 -123°; C2-C3-N4-C5 -87°; C5-C6-C7-C8 -152°	5.1